Conformers of C[P@](CB(O)O)C(F)(F)NC[C@H]1OCC[C@](F)(Cl)N1C(F)(F)F, calculated (isolated molecules, atoms numbered as in the SMILES, hydrogens last, machine-learned potential, ±0.4 kJ/mol):

conformer: shape | ΔE (kJ/mol)
- 1: C1-P2-C3-B4 -169°; P2-C3-B4-O5 -51°; C3-B4-O5-H29 4°; C3-B4-O6-H30 -4°; C1-P2-C7-F8 -64°; C11 on C12 equatorial; F17 on C16 equatorial; Cl18 on C16 axial; C20 on N19 axial | 0.00
- 2: C1-P2-C3-B4 177°; P2-C3-B4-O5 57°; C3-B4-O5-H29 -6°; C3-B4-O6-H30 1°; C1-P2-C7-F8 -57°; hydrogen bond O5-H···N10 2.04 Å | 17.08
- 3: C1-P2-C3-B4 176°; P2-C3-B4-O5 -122°; C3-B4-O5-H29 0°; C3-B4-O6-H30 -2°; C1-P2-C7-F8 -60°; hydrogen bond O6-H···N10 1.95 Å | 21.19
- 4: C1-P2-C3-B4 76°; P2-C3-B4-O5 -82°; C3-B4-O5-H29 -180°; C3-B4-O6-H30 -178°; C1-P2-C7-F8 45°; C11 on C12 axial; F17 on C16 axial; Cl18 on C16 equatorial; C20 on N19 axial | 29.09
- 5: C1-P2-C3-B4 -65°; P2-C3-B4-O5 -96°; C3-B4-O5-H29 168°; C3-B4-O6-H30 -178°; C1-P2-C7-F8 35°; hydrogen bond N10-H···O5 2.11 Å | 33.00